Enthalpies of homolysis (computed, gas phase, 298.15 K, ±2 kJ/mol)

**CSc1cccc(C=CCN)c1**

| bond | radicals formed | enthalpy of homolysis (kJ/mol) |
| --- | --- | --- |
| C-C | CSc1c[c]ccc1 + [CH]=CCN | 488 |
| C-H | CSc1cc[c]c(C=CCN)c1 + hydrogen atom ([H]) | 473 |
| C-H | CSc1[c]ccc(C=CCN)c1 + hydrogen atom ([H]) | 471 |
| C-H | CSc1c[c]cc(C=CCN)c1 + hydrogen atom ([H]) | 470 |
| C-H | CSc1[c]c(C=CCN)ccc1 + hydrogen atom ([H]) | 467 |
| C-H | CSc1cccc(C=[C]CN)c1 + hydrogen atom ([H]) | 458 |
| C-H | CSc1cccc([C]=CCN)c1 + hydrogen atom ([H]) | 441 |
| N-H | CSc1cccc(C=CC[NH])c1 + hydrogen atom ([H]) | 423 |
| C-H | [CH2]Sc1cccc(C=CCN)c1 + hydrogen atom ([H]) | 393 |
| C-C | [CH]=Cc1cccc(SC)c1 + [CH2]N | 392 |
| C-S | C[S] + NCC=Cc1c[c]ccc1 | 362 |
| C-H | CSc1cccc(C=C[CH]N)c1 + hydrogen atom ([H]) | 307 |
| C-S | methyl radical ([CH3]) + NCC=Cc1cccc([S])c1 | 282 |
| C-N | [CH2]C=Cc1cccc(SC)c1 + amino radical ([NH2]) | 278 |

**CSc1cccc(C=CCO)c1**

| bond | radicals formed | enthalpy of homolysis (kJ/mol) |
| --- | --- | --- |
| C-C | CSc1c[c]ccc1 + [CH]=CCO | 488 |
| C-H | CSc1cc[c]c(C=CCO)c1 + hydrogen atom ([H]) | 473 |
| C-H | CSc1[c]ccc(C=CCO)c1 + hydrogen atom ([H]) | 471 |
| C-H | CSc1c[c]cc(C=CCO)c1 + hydrogen atom ([H]) | 471 |
| C-H | CSc1[c]c(C=CCO)ccc1 + hydrogen atom ([H]) | 467 |
| C-H | CSc1cccc(C=[C]CO)c1 + hydrogen atom ([H]) | 457 |
| O-H | CSc1cccc(C=CC[O])c1 + hydrogen atom ([H]) | 442 |
| C-H | CSc1cccc([C]=CCO)c1 + hydrogen atom ([H]) | 438 |
| C-C | [CH]=Cc1cccc(SC)c1 + [CH2]O | 409 |
| C-H | [CH2]Sc1cccc(C=CCO)c1 + hydrogen atom ([H]) | 393 |
| C-S | C[S] + OCC=Cc1c[c]ccc1 | 362 |
| C-H | CSc1cccc(C=C[CH]O)c1 + hydrogen atom ([H]) | 323 |
| C-O | [CH2]C=Cc1cccc(SC)c1 + hydroxyl radical ([OH]) | 313 |
| C-S | methyl radical ([CH3]) + OCC=Cc1cccc([S])c1 | 283 |

**CSc1cccc(C=CC[N+](=O)[O-])c1**

| bond | radicals formed | enthalpy of homolysis (kJ/mol) |
| --- | --- | --- |
| C-C | CSc1c[c]ccc1 + [CH]=CC[N+](=O)[O-] | 492 |
| C-H | CSc1cc[c]c(C=CC[N+](=O)[O-])c1 + hydrogen atom ([H]) | 474 |
| C-H | CSc1c[c]cc(C=CC[N+](=O)[O-])c1 + hydrogen atom ([H]) | 472 |
| C-H | CSc1[c]ccc(C=CC[N+](=O)[O-])c1 + hydrogen atom ([H]) | 472 |
| C-H | CSc1[c]c(C=CC[N+](=O)[O-])ccc1 + hydrogen atom ([H]) | 467 |
| C-H | CSc1cccc(C=[C]C[N+](=O)[O-])c1 + hydrogen atom ([H]) | 464 |
| C-H | CSc1cccc([C]=CC[N+](=O)[O-])c1 + hydrogen atom ([H]) | 436 |
| C-C | [CH]=Cc1cccc(SC)c1 + [CH2][N+](=O)[O-] | 422 |
| C-H | [CH2]Sc1cccc(C=CC[N+](=O)[O-])c1 + hydrogen atom ([H]) | 395 |
| C-S | C[S] + O=[N+]([O-])CC=Cc1c[c]ccc1 | 363 |
| C-H | CSc1cccc(C=C[CH][N+](=O)[O-])c1 + hydrogen atom ([H]) | 330 |
| C-S | methyl radical ([CH3]) + O=[N+]([O-])CC=Cc1cccc([S])c1 | 285 |
| C-N | [CH2]C=Cc1cccc(SC)c1 + O=[N+][O-] | 175 |

**Cc1cccc(C=CCBr)c1**

| bond | radicals formed | enthalpy of homolysis (kJ/mol) |
| --- | --- | --- |
| C-C | Cc1c[c]ccc1 + [CH]=CCBr | 491 |
| C-H | Cc1[c]ccc(C=CCBr)c1 + hydrogen atom ([H]) | 472 |
| C-H | Cc1c[c]cc(C=CCBr)c1 + hydrogen atom ([H]) | 471 |
| C-H | Cc1cc[c]c(C=CCBr)c1 + hydrogen atom ([H]) | 471 |
| C-H | Cc1[c]c(C=CCBr)ccc1 + hydrogen atom ([H]) | 469 |
| C-H | Cc1cccc(C=[C]CBr)c1 + hydrogen atom ([H]) | 449 |
| C-H | Cc1cccc([C]=CCBr)c1 + hydrogen atom ([H]) | 437 |
| C-C | methyl radical ([CH3]) + BrCC=Cc1c[c]ccc1 | 432 |
| C-C | [CH]=Cc1cccc(C)c1 + [CH2]Br | 424 |
| C-H | [CH2]c1cccc(C=CCBr)c1 + hydrogen atom ([H]) | 376 |
| C-H | Cc1cccc(C=C[CH]Br)c1 + hydrogen atom ([H]) | 341 |
| C-Br | [CH2]C=Cc1cccc(C)c1 + bromine atom ([Br]) | 218 |

**Cc1cccc(C=CCC#N)c1**

| bond | radicals formed | enthalpy of homolysis (kJ/mol) |
| --- | --- | --- |
| C-C | Cc1c[c]ccc1 + [CH]=CCC#N | 492 |
| C-H | Cc1[c]ccc(C=CCC#N)c1 + hydrogen atom ([H]) | 473 |
| C-H | Cc1c[c]cc(C=CCC#N)c1 + hydrogen atom ([H]) | 471 |
| C-H | Cc1cc[c]c(C=CCC#N)c1 + hydrogen atom ([H]) | 469 |
| C-H | Cc1[c]c(C=CCC#N)ccc1 + hydrogen atom ([H]) | 468 |
| C-H | Cc1cccc(C=[C]CC#N)c1 + hydrogen atom ([H]) | 461 |
| C-H | Cc1cccc([C]=CCC#N)c1 + hydrogen atom ([H]) | 438 |
| C-C | methyl radical ([CH3]) + N#CCC=Cc1c[c]ccc1 | 432 |
| C-C | [CH2]C=Cc1cccc(C)c1 + [C]#N | 424 |
| C-C | [CH]=Cc1cccc(C)c1 + [CH2]C#N | 394 |
| C-H | [CH2]c1cccc(C=CCC#N)c1 + hydrogen atom ([H]) | 375 |
| C-H | Cc1cccc(C=C[CH]C#N)c1 + hydrogen atom ([H]) | 323 |

**Cc1cccc(C=CCC(F)(F)F)c1**

| bond | radicals formed | enthalpy of homolysis (kJ/mol) |
| --- | --- | --- |
| C-F | Cc1cccc(C=CC[C](F)F)c1 + fluorine atom ([F]) | 535 |
| C-C | Cc1c[c]ccc1 + [CH]=CCC(F)(F)F | 490 |
| C-H | Cc1[c]ccc(C=CCC(F)(F)F)c1 + hydrogen atom ([H]) | 472 |
| C-H | Cc1c[c]cc(C=CCC(F)(F)F)c1 + hydrogen atom ([H]) | 471 |
| C-H | Cc1cc[c]c(C=CCC(F)(F)F)c1 + hydrogen atom ([H]) | 471 |
| C-H | Cc1[c]c(C=CCC(F)(F)F)ccc1 + hydrogen atom ([H]) | 469 |
| C-H | Cc1cccc(C=[C]CC(F)(F)F)c1 + hydrogen atom ([H]) | 459 |
| C-H | Cc1cccc([C]=CCC(F)(F)F)c1 + hydrogen atom ([H]) | 436 |
| C-C | [CH]=Cc1cccc(C)c1 + [CH2]C(F)(F)F | 435 |
| C-C | methyl radical ([CH3]) + FC(F)(F)CC=Cc1c[c]ccc1 | 432 |
| C-H | [CH2]c1cccc(C=CCC(F)(F)F)c1 + hydrogen atom ([H]) | 375 |
| C-H | Cc1cccc(C=C[CH]C(F)(F)F)c1 + hydrogen atom ([H]) | 347 |
| C-C | [CH2]C=Cc1cccc(C)c1 + F[C](F)F | 343 |

**Cc1cccc(C=CCC2CC2)c1**

| bond | radicals formed | enthalpy of homolysis (kJ/mol) |
| --- | --- | --- |
| C-C | Cc1c[c]ccc1 + [CH]=CCC1CC1 | 487 |
| C-H | Cc1[c]ccc(C=CCC2CC2)c1 + hydrogen atom ([H]) | 472 |
| C-H | Cc1c[c]cc(C=CCC2CC2)c1 + hydrogen atom ([H]) | 470 |
| C-H | Cc1cc[c]c(C=CCC2CC2)c1 + hydrogen atom ([H]) | 470 |
| C-H | Cc1[c]c(C=CCC2CC2)ccc1 + hydrogen atom ([H]) | 468 |
| C-H | Cc1cccc(C=CCC2[CH]C2)c1 + hydrogen atom ([H]) | 455 |
| C-H | Cc1cccc(C=[C]CC2CC2)c1 + hydrogen atom ([H]) | 453 |
| C-H | Cc1cccc(C=CC[C]2CC2)c1 + hydrogen atom ([H]) | 446 |
| C-H | Cc1cccc([C]=CCC2CC2)c1 + hydrogen atom ([H]) | 435 |
| C-C | methyl radical ([CH3]) + [c]1cccc(C=CCC2CC2)c1 | 431 |
| C-C | [CH]=Cc1cccc(C)c1 + [CH2]C1CC1 | 411 |
| C-H | [CH2]c1cccc(C=CCC2CC2)c1 + hydrogen atom ([H]) | 374 |
| C-C | [CH2]C=Cc1cccc(C)c1 + [CH]1CC1 | 332 |
| C-H | Cc1cccc(C=C[CH]C2CC2)c1 + hydrogen atom ([H]) | 328 |

**Cc1cccc(C=CCC=O)c1**

| bond | radicals formed | enthalpy of homolysis (kJ/mol) |
| --- | --- | --- |
| C-C | Cc1c[c]ccc1 + [CH]=CCC=O | 487 |
| C-H | Cc1[c]ccc(C=CCC=O)c1 + hydrogen atom ([H]) | 472 |
| C-H | Cc1c[c]cc(C=CCC=O)c1 + hydrogen atom ([H]) | 471 |
| C-H | Cc1cc[c]c(C=CCC=O)c1 + hydrogen atom ([H]) | 470 |
| C-H | Cc1[c]c(C=CCC=O)ccc1 + hydrogen atom ([H]) | 469 |
| C-H | Cc1cccc(C=[C]CC=O)c1 + hydrogen atom ([H]) | 455 |
| C-H | Cc1cccc([C]=CCC=O)c1 + hydrogen atom ([H]) | 435 |
| C-C | methyl radical ([CH3]) + O=CCC=Cc1c[c]ccc1 | 431 |
| C-C | [CH]=Cc1cccc(C)c1 + [CH2]C=O | 391 |
| C-H | [CH2]c1cccc(C=CCC=O)c1 + hydrogen atom ([H]) | 375 |
| C-H | Cc1cccc(C=CC[C]=O)c1 + hydrogen atom ([H]) | 372 |
| C-H | Cc1cccc(C=C[CH]C=O)c1 + hydrogen atom ([H]) | 316 |
| C-C | [CH2]C=Cc1cccc(C)c1 + formyl radical ([CH]=O) | 267 |